Calculated tautomeric equilibria (gas phase, 298.15 K, ±0.02 eV):

tautomer A,tautomer B,ΔH (A to B) (eV),ΔG (A to B) (eV)
C1=COC(=Cc2ccccc2)N1,c1ccc(Cc2ncco2)cc1,-0.868,-0.879
BrC1=CSC(=Cc2ccccc2)N1,Brc1csc(Cc2ccccc2)n1,-0.796,-0.782
C#Cc1csc(C(=N)O)n1,C#Cc1csc(C(N)=O)n1,-0.540,-0.563
C#CC1=CSC(=CC)N1,C#Cc1csc(CC)n1,-0.902,-0.875
C#CC1=CSC(=Cc2ccccc2)N1,C#Cc1csc(Cc2ccccc2)n1,-0.730,-0.719
C#Cc1csc(=N)[nH]1,C#Cc1csc(N)n1,-0.365,-0.356
C#Cc1csc(NC(=C)O)n1,C#Cc1csc(NC(C)=O)n1,-1.010,-1.030
C#Cc1csc(=NC(C)=O)[nH]1,C#Cc1csc(NC(C)=O)n1,-0.298,-0.310
C#Cc1csc(=NC(=C)O)[nH]1,C#Cc1csc(NC(C)=O)n1,-1.304,-1.321
C#Cc1csc(N=C(C)O)n1,C#Cc1csc(NC(C)=O)n1,-0.199,-0.233
C#Cc1csc(=O)[nH]1,C#Cc1csc(O)n1,0.355,0.364